Conformers (computed, gas phase, atoms numbered as in the SMILES, hydrogens last, ±0.1 kcal/mol)

COC(=C=O)CC#N

| conformer | shape | relative energy (kcal/mol) |
| --- | --- | --- |
| 1 | C1-O2-C3-C4 87°; O2-C3-C6-C7 67° | 0.00 |
| 2 | C1-O2-C3-C4 -96°; O2-C3-C6-C7 179° | 0.93 |
| 3 | C1-O2-C3-C4 -12°; O2-C3-C6-C7 -67° | 1.02 |
| 4 | C1-O2-C3-C4 -31°; O2-C3-C6-C7 -68° | 1.08 |

CC(C)N1C[C@H]2CCC[C@](C(C)C)(P(C)C)[C@H]2C1

| conformer | shape | relative energy (kcal/mol) |
| --- | --- | --- |
| 1 | C1-C2-N4-C5 61°; C9-C10-C11-C12 -177°; C9-C10-P14-C15 -147°; C5 on C6 equatorial; C11 on C10 equatorial; P14 on C10 axial; C18 on C17 axial | 0.00 |
| 2 | C1-C2-N4-C5 -70°; C9-C10-C11-C12 -59°; C9-C10-P14-C15 -85°; C5 on C6 equatorial; C11 on C10 equatorial; P14 on C10 axial; C18 on C17 axial | 0.44 |
| 3 | C1-C2-N4-C5 -172°; C9-C10-C11-C12 -46°; C9-C10-P14-C15 90°; C5 on C6 equatorial; C11 on C10 equatorial; P14 on C10 axial; C18 on C17 axial | 0.73 |
| 4 | C1-C2-N4-C5 -63°; C9-C10-C11-C12 159°; C9-C10-P14-C15 155°; C5 on C6 equatorial; C11 on C10 equatorial; P14 on C10 axial; C18 on C17 axial | 1.52 |

CN(C)[C@H]1CC[C@H]2CC(C)(C)CS[C@]2(C(F)F)CCS1

| conformer | shape | relative energy (kcal/mol) |
| --- | --- | --- |
| 1 | C1-N2-C4-C5 165°; S13-C14-C15-F16 68°; C6 on C7 equatorial; C10 on C9 axial; C11 on C9 equatorial; C15 on C14 axial; C18 on C14 equatorial | 0.00 |
| 2 | C1-N2-C4-C5 -75°; S13-C14-C15-F16 -175°; C6 on C7 equatorial; C10 on C9 axial; C11 on C9 equatorial; C15 on C14 axial; C18 on C14 equatorial | 0.92 |
| 3 | C1-N2-C4-C5 165°; S13-C14-C15-F16 -177°; C6 on C7 equatorial; C10 on C9 axial; C11 on C9 equatorial; C15 on C14 axial; C18 on C14 equatorial | 1.33 |
| 4 | C1-N2-C4-C5 -73°; S13-C14-C15-F16 178° | 2.02 |
| 5 | C1-N2-C4-C5 167°; S13-C14-C15-F16 -167° | 2.78 |

CN(C)[C@H]1CC[C@H]2CC(C)(C)CS[C@@]2(C(F)F)CCS1

| conformer | shape | relative energy (kcal/mol) |
| --- | --- | --- |
| 1 | C1-N2-C4-C5 162°; S13-C14-C15-F16 -62°; C6 on C7 axial; C10 on C9 axial; C11 on C9 equatorial; C15 on C14 axial; C18 on C14 equatorial | 0.00 |
| 2 | C1-N2-C4-C5 44°; S13-C14-C15-F16 178°; C6 on C7 axial; C10 on C9 axial; C11 on C9 equatorial; C15 on C14 axial; C18 on C14 equatorial | 0.67 |
| 3 | C1-N2-C4-C5 -64°; S13-C14-C15-F16 176° | 1.79 |
| 4 | C1-N2-C4-C5 50°; S13-C14-C15-F16 61° | 2.26 |
| 5 | C1-N2-C4-C5 -61°; S13-C14-C15-F16 179°; C6 on C7 axial; C10 on C9 axial; C11 on C9 equatorial; C15 on C14 axial; C18 on C14 equatorial | 2.29 |

CS(=O)(=O)c1ccnc(Br)n1

| conformer | shape | relative energy (kcal/mol) |
| --- | --- | --- |
| 1 | C1-S2-C5-C6 -142° | 0.00 |
| 2 | C1-S2-C5-C6 0° | 5.70 |

CC(C)c1ccc([N+](=O)[O-])c(C(C)(C)C)c1F

| conformer | shape | relative energy (kcal/mol) |
| --- | --- | --- |
| 1 | C1-C2-C4-C5 -102°; C6-C7-N8-O9 -80°; C7-C11-C12-C13 -3° | 0.00 |
| 2 | C1-C2-C4-C5 -63°; C6-C7-N8-O9 -87°; C7-C11-C12-C13 -1° | 0.39 |
| 3 | C1-C2-C4-C5 -117°; C6-C7-N8-O9 -87°; C7-C11-C12-C13 -1° | 0.59 |